Relaxed molecules, computed positions (Å). Atoms in the order of the SMILES, hydrogens last

COC(=O)c1ncccc1[C@H]1CO1

C1: at (-0.374, 3.586, -1.045)
O2: at (0.401, 2.502, -0.524)
C3: at (-0.309, 1.415, -0.234)
O4: at (-1.504, 1.331, -0.401)
C5: at (0.527, 0.297, 0.310)
N6: at (1.805, 0.586, 0.578)
C7: at (2.578, -0.384, 1.055)
C8: at (2.124, -1.680, 1.275)
C9: at (0.800, -1.972, 0.993)
C10: at (-0.037, -0.972, 0.504)
C11: at (-1.462, -1.305, 0.215)
C12: at (-1.831, -1.986, -1.023)
O13: at (-1.767, -2.701, 0.215)
H14: at (-1.070, 3.945, -0.292)
H15: at (-0.931, 3.267, -1.921)
H16: at (0.344, 4.355, -1.302)
H17: at (3.604, -0.114, 1.268)
H18: at (2.792, -2.435, 1.661)
H19: at (0.393, -2.962, 1.143)
H20: at (-2.209, -0.683, 0.686)
H21: at (-1.051, -2.239, -1.731)
H22: at (-2.825, -1.850, -1.427)

Double bond: C3=O4
Aromatic bonds: C5:N6, C5:C10, N6:C7, C7:C8, C8:C9, C9:C10

Angles: C1–O2–C3 114°, O2–C3–O4 124°, O2–C3–C5 113°, O4–C3–C5 123°, C3–C5–N6 116°, C3–C5–C10 120°, N6–C5–C10 124°, C5–N6–C7 118°, N6–C7–C8 123°, C7–C8–C9 118°, C8–C9–C10 120°, C5–C10–C9 117°, C5–C10–C11 124°, C9–C10–C11 119°, C10–C11–C12 121°, C10–C11–O13 115°, C12–C11–O13 59°, C11–C12–O13 59°, C11–O13–C12 61°

COc1ccc(C[C@H](S)C#N)cc1

C1: at (-2.027, 3.484, -0.476)
O2: at (-2.368, 2.259, 0.142)
C3: at (-1.515, 1.219, -0.042)
C4: at (-1.883, 0.017, 0.566)
C5: at (-1.076, -1.100, 0.433)
C6: at (0.112, -1.053, -0.302)
C7: at (0.998, -2.261, -0.410)
C8: at (2.176, -2.264, 0.585)
S9: at (1.671, -2.260, 2.331)
C10: at (3.108, -1.169, 0.308)
N11: at (3.826, -0.297, 0.055)
C12: at (0.459, 0.150, -0.909)
C13: at (-0.340, 1.285, -0.784)
H14: at (-2.823, 4.177, -0.226)
H15: at (-1.079, 3.869, -0.097)
H16: at (-1.968, 3.375, -1.560)
H17: at (-2.802, -0.019, 1.131)
H18: at (-1.372, -2.027, 0.909)
H19: at (0.421, -3.165, -0.222)
H20: at (1.417, -2.333, -1.416)
H21: at (2.728, -3.198, 0.471)
H22: at (0.996, -1.105, 2.267)
H23: at (1.372, 0.217, -1.485)
H24: at (-0.034, 2.200, -1.268)

Triple bond: C10#N11
Aromatic bonds: C3:C4, C3:C13, C4:C5, C5:C6, C6:C12, C12:C13

Angles: C1–O2–C3 117°, O2–C3–C4 116°, O2–C3–C13 125°, C4–C3–C13 120°, C3–C4–C5 120°, C4–C5–C6 121°, C5–C6–C7 121°, C5–C6–C12 118°, C7–C6–C12 121°, C6–C7–C8 114°, C7–C8–S9 114°, C7–C8–C10 111°, S9–C8–C10 111°, C8–C10–N11 178°, C6–C12–C13 121°, C3–C13–C12 120°

C8 [C@H]: H21, S9, C10 anticlockwise seen from C7